Geometry and vibrations (computed, gas phase, Å, at the energy minimum)

**CC(C)(CC(=O)Nc1ccccc1)c1c(F)cccc1S(C)(=O)=O, C18H20FNO3S**

Frequencies (harmonic, cm-1): 17, 19, 35, 39, 56, 69, 89, 142, 154, 168, 189, 204, 210, 225, 238, 249, 270, 283, 297, 312, 337, 347, 360, 372, 382, 414, 416, 418, 446, 494, 513, 520, 541, 549, 556, 571, 596, 604, 624, 662, 703, 725, 731, 743, 769, 772, 788, 802, 843, 856, 881, 899, 913, 926, 931, 967, 975, 976, 983, 987, 991, 1001, 1004, 1016, 1051, 1053, 1088, 1108, 1120, 1124, 1152, 1172, 1176, 1198, 1200, 1206, 1230, 1246, 1265, 1277, 1294, 1308, 1331, 1348, 1357, 1360, 1374, 1408, 1438, 1457, 1459, 1468, 1476, 1486, 1494, 1497, 1508, 1521, 1530, 1536, 1592, 1612, 1640, 1652, 1654, 1741, 3039, 3063, 3068, 3076, 3103, 3138, 3161, 3166, 3172, 3173, 3184, 3193, 3196, 3196, 3207, 3207, 3220, 3231, 3257, 3546
Zero-point energy: 926.9 kJ/mol
Entropy at 298.15 K (vibrations below 60 cm^-1 counted as 60): 644.2 J/(mol K)
Rotational constants (GHz): 0.299, 0.186, 0.163

44
C18H20FNO3S
C -0.71 -1.36 -3.35
C -1.11 -0.81 -1.97
C -2.64 -0.68 -2.00
C -0.78 -1.85 -0.86
C -1.24 -1.42 0.53
O -2.41 -1.39 0.84
N -0.22 -1.07 1.37
C -0.30 -0.56 2.68
C 0.91 -0.23 3.29
C 0.92 0.29 4.58
C -0.27 0.49 5.27
C -1.47 0.16 4.65
C -1.50 -0.36 3.36
C -0.38 0.52 -1.68
C -1.04 1.75 -1.78
F -2.25 1.83 -2.36
C -0.57 2.97 -1.31
C 0.68 3.02 -0.73
C 1.45 1.87 -0.71
C 0.96 0.66 -1.21
S 2.26 -0.58 -1.20
C 3.69 0.27 -1.79
O 2.03 -1.62 -2.16
O 2.50 -0.95 0.18
H -1.00 -0.64 -4.12
H -1.28 -2.28 -3.53
H 0.34 -1.58 -3.44
H -3.05 -1.69 -1.96
H -3.04 -0.14 -1.15
H -2.98 -0.22 -2.92
H -1.34 -2.75 -1.10
H 0.27 -2.12 -0.86
H 0.72 -1.16 1.02
H 1.84 -0.38 2.75
H 1.87 0.54 5.04
H -0.26 0.90 6.27
H -2.40 0.31 5.18
H -2.43 -0.62 2.89
H -1.20 3.83 -1.41
H 1.06 3.94 -0.31
H 2.43 1.91 -0.27
H 3.46 0.74 -2.74
H 4.42 -0.53 -1.93
H 4.07 0.99 -1.07

**CC(C)(CC(=O)O)c1nc2c([nH]1)CCCC2, C12H18N2O2**

Frequencies (harmonic, cm-1): 19, 63, 84, 104, 134, 143, 197, 216, 250, 261, 270, 282, 303, 316, 327, 391, 415, 439, 451, 480, 529, 550, 570, 634, 668, 685, 731, 753, 765, 837, 862, 873, 892, 928, 944, 951, 955, 960, 979, 1005, 1034, 1042, 1084, 1106, 1140, 1162, 1177, 1183, 1198, 1199, 1242, 1268, 1269, 1280, 1308, 1335, 1343, 1352, 1371, 1382, 1400, 1405, 1425, 1452, 1468, 1476, 1487, 1490, 1492, 1494, 1498, 1506, 1509, 1514, 1517, 1568, 1668, 1814, 3021, 3028, 3029, 3032, 3034, 3037, 3059, 3065, 3083, 3092, 3095, 3102, 3112, 3120, 3124, 3126, 3217, 3671
Zero-point energy: 771.1 kJ/mol
Entropy at 298.15 K (vibrations below 60 cm^-1 counted as 60): 506.7 J/(mol K)
Rotational constants (GHz): 1.069, 0.319, 0.264

34
C12H18N2O2
C -1.03 0.52 2.94
C 0.08 -0.23 2.19
C -0.03 -1.73 2.50
C 1.44 0.32 2.67
C 2.64 -0.57 2.43
O 3.23 -1.10 3.35
O 3.03 -0.74 1.17
C -0.09 -0.01 0.71
N 0.89 0.20 -0.15
C 0.30 0.31 -1.39
C -1.05 0.17 -1.28
N -1.28 -0.04 0.07
C -2.04 0.24 -2.38
C -1.34 0.85 -3.61
C 0.04 0.23 -3.83
C 1.00 0.54 -2.69
H -0.91 0.37 4.01
H -0.98 1.59 2.73
H -2.02 0.17 2.66
H 0.12 -1.90 3.57
H 0.72 -2.30 1.96
H -1.02 -2.11 2.23
H 1.61 1.30 2.21
H 1.38 0.45 3.75
H 2.38 -0.30 0.56
H -2.18 -0.15 0.50
H -2.90 0.85 -2.10
H -2.42 -0.76 -2.62
H -1.23 1.92 -3.45
H -1.97 0.71 -4.49
H 0.45 0.58 -4.78
H -0.07 -0.86 -3.92
H 1.89 -0.09 -2.75
H 1.34 1.58 -2.75

**CC(C)(CC(=O)OCC(N)=O)c1ncnnc1C(F)F, C11H14F2N4O3**

Frequencies (harmonic, cm-1): 14, 29, 34, 54, 61, 81, 96, 116, 135, 164, 178, 209, 231, 247, 256, 261, 274, 288, 321, 339, 353, 386, 394, 420, 462, 511, 524, 544, 546, 569, 592, 616, 649, 670, 683, 739, 761, 844, 868, 881, 921, 930, 963, 975, 980, 993, 1026, 1043, 1066, 1072, 1100, 1101, 1106, 1132, 1161, 1176, 1212, 1239, 1250, 1259, 1286, 1326, 1338, 1341, 1374, 1398, 1404, 1416, 1423, 1440, 1458, 1479, 1488, 1496, 1502, 1515, 1531, 1545, 1571, 1612, 1778, 1807, 3042, 3063, 3075, 3091, 3117, 3136, 3138, 3140, 3150, 3150, 3181, 3203, 3607, 3750
Zero-point energy: 684.7 kJ/mol
Entropy at 298.15 K (vibrations below 60 cm^-1 counted as 60): 601.5 J/(mol K)
Rotational constants (GHz): 0.414, 0.331, 0.284

34
C11H14F2N4O3
C 0.20 -0.33 -3.13
C 0.13 -0.63 -1.62
C -0.56 -1.98 -1.45
C 1.59 -0.73 -1.12
C 1.69 -1.16 0.32
O 2.00 -2.26 0.71
O 1.35 -0.15 1.16
C 1.32 -0.50 2.55
C 0.78 0.66 3.36
N 0.52 1.80 2.68
O 0.60 0.52 4.55
C -0.52 0.58 -0.95
N 0.04 1.73 -1.30
C -0.48 2.86 -0.83
N -1.53 2.96 -0.02
N -2.08 1.83 0.38
C -1.60 0.65 -0.04
C -2.36 -0.46 0.65
F -1.51 -1.28 1.33
F -3.06 -1.22 -0.22
H 0.68 -1.17 -3.64
H 0.76 0.58 -3.33
H -0.81 -0.22 -3.54
H -0.61 -2.31 -0.42
H -1.57 -1.95 -1.87
H 0.01 -2.72 -2.00
H 2.11 -1.48 -1.71
H 2.08 0.23 -1.24
H 2.32 -0.75 2.90
H 0.68 -1.36 2.70
H 0.73 1.87 1.70
H 0.17 2.59 3.19
H -0.02 3.79 -1.12
H -3.05 -0.02 1.37